**Electron affinities of radicals, calculated (gas phase, 298.15 K, from a machine-learned potential, ±3 kJ/mol)**

| radical | anion | electron affinity (kJ/mol) |
| --- | --- | --- |
| [CH2]C(=O)NC1CCC(=O)C(OC(C)=O)C1 | [CH2-]C(=O)NC1CCC(=O)C(OC(C)=O)C1 | 185.2 |
| CC(=O)[N]C1CCC(=O)C(OC(C)=O)C1 | CC(=O)[N-]C1CCC(=O)C(OC(C)=O)C1 | 313.4 |
| CC(=O)NC1C[CH]C(=O)C(OC(C)=O)C1 | CC(=O)NC1C[CH-]C(=O)C(OC(C)=O)C1 | 218.6 |
| CC(=O)NC1CCC(=O)[C](OC(C)=O)C1 | CC(=O)NC1CCC(=O)[C-](OC(C)=O)C1 | 222.3 |
| [CH2]C(=O)OC1CC(NC(C)=O)CCC1=O | [CH2-]C(=O)OC1CC(NC(C)=O)CCC1=O | 207.7 |
| [CH2]C(=O)NC1CCC(=O)C(S(C)(=O)=O)C1 | [CH2-]C(=O)NC1CCC(=O)C(S(C)(=O)=O)C1 | 195.4 |
| CC(=O)[N]C1CCC(=O)C(S(C)(=O)=O)C1 | CC(=O)[N-]C1CCC(=O)C(S(C)(=O)=O)C1 | 326.6 |
| CC(=O)NC1C[CH]C(=O)C(S(C)(=O)=O)C1 | CC(=O)NC1C[CH-]C(=O)C(S(C)(=O)=O)C1 | 237.1 |
| CC(=O)NC1CCC(=O)[C](S(C)(=O)=O)C1 | CC(=O)NC1CCC(=O)[C-](S(C)(=O)=O)C1 | 308.8 |
| [CH2]S(=O)(=O)C1CC(NC(C)=O)CCC1=O | [CH2-]S(=O)(=O)C1CC(NC(C)=O)CCC1=O | 257.2 |